## Bond dissociation enthalpies, computed (gas phase, 298.15 K, machine-learned potential, ±0.02 eV)

### C#CC(C)CC(=O)O

bond	radicals formed	bond dissociation enthalpy (eV)
C-H	[C]#CC(C)CC(=O)O + [H]	5.779
C-C	[C]#C + C[CH]CC(=O)O	5.351
O-H	C#CC(C)CC([O])=O + [H]	4.776
C-O	C#CC(C)C[C]=O + [OH]	4.749
C-H	C#CC([CH2])CC(=O)O + [H]	4.459
C-H	C#CC(C)[CH]C(=O)O + [H]	4.136
C-C	C#CC([CH2])C + O=[C]O	4.076
C-H	C#C[C](C)CC(=O)O + [H]	3.807
C-C	C#C[CH]CC(=O)O + [CH3]	3.419
C-C	C#C[CH]C + [CH2]C(=O)O	3.210

### c1ccc(CCCC2CC2)cc1

bond	radicals formed	bond dissociation enthalpy (eV)
C-H	[c]1ccc(CCCC2CC2)cc1 + [H]	4.895
C-H	[c]1cccc(CCCC2CC2)c1 + [H]	4.875
C-H	[c]1ccccc1CCCC1CC1 + [H]	4.874
C-H	[CH]1CC1CCCc1ccccc1 + [H]	4.729
C-H	c1ccc(CCC[C]2CC2)cc1 + [H]	4.589
C-C	[c]1ccccc1 + [CH2]CCC1CC1	4.462
C-H	[CH](Cc1ccccc1)CC1CC1 + [H]	4.306
C-C	[CH2]CCc1ccccc1 + [CH]1CC1	4.273
C-H	[CH](CCc1ccccc1)C1CC1 + [H]	4.187
C-H	[CH](CCC1CC1)c1ccccc1 + [H]	3.802
C-C	[CH2]Cc1ccccc1 + [CH2]C1CC1	3.776
C-C	[CH2]c1ccccc1 + [CH2]CC1CC1	3.360

### OCCCC(O)CO

bond	radicals formed	bond dissociation enthalpy (eV)
O-H	[O]C(CO)CCCO + [H]	4.649
O-H	[O]CCCC(O)CO + [H]	4.556
O-H	[O]CC(O)CCCO + [H]	4.538
C-H	OCC[CH]C(O)CO + [H]	4.266
C-H	OC[CH]CC(O)CO + [H]	4.238
C-O	OC[CH]CCCO + [OH]	4.187
C-O	[CH2]C(O)CCCO + [OH]	4.144
C-H	O[CH]CCC(O)CO + [H]	4.120
C-O	[OH] + [CH2]CCC(O)CO	4.119
C-H	O[CH]C(O)CCCO + [H]	4.047
C-H	OCCC[C](O)CO + [H]	4.032
C-C	[CH2]CO + [CH2]C(O)CO	3.925
C-C	[CH2]CCO + O[CH]CO	3.771
C-C	[CH2]O + [CH2]CC(O)CO	3.762
C-C	O[CH]CCCO + [CH2]O	3.690

### CC(=O)CSCBr

bond	radicals formed	bond dissociation enthalpy (eV)
C-H	[CH2]C(=O)CSCBr + [H]	4.175
C-H	CC(=O)CS[CH]Br + [H]	4.119
C-H	CC(=O)[CH]SCBr + [H]	3.760
C-C	[CH3] + O=[C]CSCBr	3.687
C-C	C[C]=O + [CH2]SCBr	3.355
C-S	CC(=O)C[S] + [CH2]Br	3.220
C-S	[CH2]C(C)=O + [S]CBr	3.034
C-Br	[CH2]SCC(C)=O + [Br]	2.735

### NC(=O)COC(=O)C(N)C(N)=O

bond	radicals formed	bond dissociation enthalpy (eV)
N-H	[NH]C(=O)C(N)C(=O)OCC(N)=O + [H]	5.116
N-H	[NH]C(=O)COC(=O)C(N)C(N)=O + [H]	5.066
C-N	NC(=O)COC(=O)C(N)[C]=O + [NH2]	4.617
C-N	[NH2] + NC(=O)C(N)C(=O)OC[C]=O	4.545
C-O	NC(=O)C[O] + NC(=O)C(N)[C]=O	4.518
N-H	[NH]C(C(N)=O)C(=O)OCC(N)=O + [H]	4.451
C-H	NC(=O)[CH]OC(=O)C(N)C(N)=O + [H]	4.207
C-C	N[C]=O + [CH2]OC(=O)C(N)C(N)=O	3.966
C-O	[CH2]C(N)=O + NC(=O)C(N)C([O])=O	3.955
C-N	NC(=O)[CH]C(=O)OCC(N)=O + [NH2]	3.656
C-H	N[C](C(N)=O)C(=O)OCC(N)=O + [H]	3.555
C-C	NC(=O)CO[C]=O + N[CH]C(N)=O	3.504
C-C	N[CH]C(=O)OCC(N)=O + N[C]=O	3.153

### N#Cc1c[nH]nc1C(F)(F)F

bond	radicals formed	bond dissociation enthalpy (eV)
C-C	[C]#N + FC(F)(F)c1[c]c[nH]n1	6.052
C-H	N#Cc1[c][nH]nc1C(F)(F)F + [H]	5.277
C-F	N#Cc1c[nH]nc1[C](F)F + [F]	5.214
N-H	N#CC1=C[N]N=C1C(F)(F)F + [H]	4.891
C-C	N#Cc1[c]n[nH]c1 + F[C](F)F	4.860